Computed enthalpies of isomers (isolated molecules, 298.15 K):

C7H14F3NO2S (±3 kJ/mol)

isomer: enthalpy above the lowest of these (kJ/mol)
CC(C)(C)CNS(=O)(=O)CC(F)(F)F: 8
CC(C)(C)CS(=O)(=O)NCC(F)(F)F: 0

C7H10N2O4S2 (±1 kJ/mol)

CS[C@@H]1CC[C@@H](S(=O)(=O)c2ncon2)O1: 2
CS[C@@H]1CC[C@H](S(=O)(=O)c2ncon2)O1: 0